**Reaction energies (computed, isolated molecules, 298.15 K, from a machine-learned potential, ±0.5 kcal/mol)**

reaction: reaction enthalpy (kcal/mol) | ΔG (kcal/mol)
CC(C=CC[SiH3])CO ⇌ C=C(C)C=CC[SiH3] + O: 3.9 | -7.1
C=C(C)C(Br)CC[SiH3] ⇌ C=C(C)C=CC[SiH3] + Br: 12.7 | 2.1
COC=C(C)C + O ⇌ COCC(C)(C)O: -11.6 | 0.6
CC(C)(O)COCCl + Cl ⇌ COCC(C)(C)O + ClCl: 32.1 | 31.4
OC(S)c1ccc(Cl)s1 + Cl ⇌ OC(S)c1cccs1 + ClCl: 25.4 | 25.0
O=[N+]([O-])c1csc(C(O)S)c1 + O ⇌ OC(S)c1cccs1 + O[N+](=O)[O-]: 29.0 | 27.6
CCC(S)=NO + NC=O ⇌ NC(=O)CC(S)=NO + C: -7.7 | -5.2
NC(=O)CC(S)NO ⇌ NC(=O)CC(S)=NO + [H][H]: 12.2 | 2.7